Calculated isomers (gas phase, 298.15 K, from a machine-learned potential, ±0.5 kcal/mol)

C11H12FN:

| isomer | enthalpy above the lowest of these (kcal/mol) |
| --- | --- |
| C=C(C)C(=N)Cc1ccc(F)cc1 | 0.0 |
| C=C(/C=C/CF)c1ccc(N)cc1 | 5.4 |
| C=C(/C=C/c1ccc(F)cc1)CN | 7.5 |
| N=C(CC1CC1)c1ccc(F)cc1 | 9.7 |

C6H13OP:

| isomer | enthalpy above the lowest of these (kcal/mol) |
| --- | --- |
| C=CCCP(C)(C)=O | 0.0 |
| CC(=O)CCP(C)C | 18.6 |
| CCCC(=O)P(C)C | 22.3 |
| C[C@@H](C=O)CP(C)C | 25.0 |
| C[C@@H](CC=O)P(C)C | 25.6 |
| CC[P@@H]CCC(C)=O | 25.7 |
| CC(=O)[P@@H]CC(C)C | 26.1 |
| CP(C)[C@@H]1CCOC1 | 30.7 |
| CO/C=C/CP(C)C | 43.2 |
| C=CC[P@@H]CCCO | 45.0 |
| C=CCOCP(C)C | 48.8 |
| CC(C)[P@@H]C[C@H]1CO1 | 53.6 |